# Computed enthalpies of isomers of C14H12N2O2 (gas phase, 298.15 K, from a machine-learned potential, ±0.03 eV)

isomer: relative enthalpy (eV)
N#Cc1ccc(CNC(=O)Cc2ccco2)cc1: 0.000
O=C(Cc1ccncc1)C(=O)Cc1ccncc1: 0.156
N#Cc1ccc(CN(C=O)Cc2ccco2)cc1: 0.384
O=C(Cc1ccncc1)O/N=C/c1ccccc1: 1.146
O=C(Cc1ccccc1)O/N=C/c1ccncc1: 1.199